Computed bond dissociation enthalpy by substituent (gas phase, 298.15 K, ±2 kJ/mol)

substituent: molecule; product; bond dissociation enthalpy (kJ/mol)
acetoxy: CC(=O)OCCCCCC(F)(F)F; CC(=O)OCCC[CH]CC(F)(F)F + [H]; 411.1
phenyl: FC(F)(F)CCCCCc1ccccc1; FC(F)(F)C[CH]CCCc1ccccc1 + [H]; 413.5
chloro: FC(F)(F)CCCCCCl; FC(F)(F)C[CH]CCCCl + [H]; 414.0
bromo: FC(F)(F)CCCCCBr; FC(F)(F)C[CH]CCCBr + [H]; 414.8
vinyl: C=CCCCCCC(F)(F)F; C=CCCC[CH]CC(F)(F)F + [H]; 415.1
ethyl: CCCCCCCC(F)(F)F; CCCCC[CH]CC(F)(F)F + [H]; 415.3
cyano: N#CCCCCCC(F)(F)F; N#CCCC[CH]CC(F)(F)F + [H]; 415.4
amino: NCCCCCC(F)(F)F; NCCC[CH]CC(F)(F)F + [H]; 416.2
dimethylamino: CN(C)CCCCCC(F)(F)F; CN(C)CCC[CH]CC(F)(F)F + [H]; 416.5
trifluoromethyl: FC(F)(F)CCCCCC(F)(F)F; FC(F)(F)C[CH]CCCC(F)(F)F + [H]; 416.5
fluoro: FCCCCCC(F)(F)F; FCCC[CH]CC(F)(F)F + [H]; 417.2
H: CCCCCC(F)(F)F; CCC[CH]CC(F)(F)F + [H]; 417.3
carboxy: O=C(O)CCCCCC(F)(F)F; O=C(O)CCC[CH]CC(F)(F)F + [H]; 417.5
cyclopropyl: FC(F)(F)CCCCCC1CC1; FC(F)(F)C[CH]CCCC1CC1 + [H]; 417.6
mercapto: FC(F)(F)CCCCCS; FC(F)(F)C[CH]CCCS + [H]; 417.7
methyl: CCCCCCC(F)(F)F; CCCC[CH]CC(F)(F)F + [H]; 417.8
methoxy: COCCCCCC(F)(F)F; COCCC[CH]CC(F)(F)F + [H]; 418.1
hydroxy: OCCCCCC(F)(F)F; OCCC[CH]CC(F)(F)F + [H]; 418.2
tert-butyl: CC(C)(C)CCCCCC(F)(F)F; CC(C)(C)CCC[CH]CC(F)(F)F + [H]; 418.3
nitro: O=[N+]([O-])CCCCCC(F)(F)F; O=[N+]([O-])CCC[CH]CC(F)(F)F + [H]; 419.4

carbamoyl: NC(=O)c1ccc(N[N+](=O)[O-])cc1; NC(=O)c1[c]cc(N[N+](=O)[O-])cc1 + [H]; 465.8
dimethylamino: CN(C)c1ccc(N[N+](=O)[O-])cc1; CN(C)c1[c]cc(N[N+](=O)[O-])cc1 + [H]; 467.1
tert-butyl: CC(C)(C)c1ccc(N[N+](=O)[O-])cc1; CC(C)(C)c1[c]cc(N[N+](=O)[O-])cc1 + [H]; 467.6
cyclopropyl: O=[N+]([O-])Nc1ccc(C2CC2)cc1; O=[N+]([O-])Nc1c[c]c(C2CC2)cc1 + [H]; 470.8
phenyl: O=[N+]([O-])Nc1ccc(-c2ccccc2)cc1; O=[N+]([O-])Nc1c[c]c(-c2ccccc2)cc1 + [H]; 472.9
H: O=[N+]([O-])Nc1ccccc1 (nitroaminobenzene); O=[N+]([O-])Nc1c[c]ccc1 + [H]; 473.6
hydroxymethyl: O=[N+]([O-])Nc1ccc(CO)cc1; O=[N+]([O-])Nc1c[c]c(CO)cc1 + [H]; 474.0

2-furyl: N#CNC(C(=O)O)c1ccco1; N#CN[CH]c1ccco1 + O=[C]O; 298.6
4-cyanophenyl: N#CNC(C(=O)O)c1ccc(C#N)cc1; N#CN[CH]c1ccc(C#N)cc1 + O=[C]O; 314.5
4-fluorophenyl: N#CNC(C(=O)O)c1ccc(F)cc1; N#CN[CH]c1ccc(F)cc1 + O=[C]O; 316.8
trifluoromethoxy: N#CNC(OC(F)(F)F)C(=O)O; N#CN[CH]OC(F)(F)F + O=[C]O; 359.4
H: N#CNCC(=O)O; [CH2]NC#N + O=[C]O; 363.0
aminomethyl: N#CNC(CN)C(=O)O; N#CN[CH]CN + O=[C]O; 364.4